Calculated conformers (gas phase, atoms numbered as in the SMILES, hydrogens last, ±0.4 kJ/mol)

NCN(C=O)CCCO

conformer: shape, energy above the lowest (kJ/mol)
- 1: H10-N1-C2-N3 55°; N1-C2-N3-C4 -106°; C2-N3-C4-O5 -180°; C2-N3-C6-C7 88°; N3-C6-C7-C8 63°; hydrogen bond O9-H···O5 1.93 Å, 0.00
- 2: H10-N1-C2-N3 76°; N1-C2-N3-C4 -112°; C2-N3-C4-O5 -179°; C2-N3-C6-C7 88°; N3-C6-C7-C8 62°; hydrogen bond O9-H···O5 1.94 Å, 2.08
- 3: H10-N1-C2-N3 67°; N1-C2-N3-C4 110°; C2-N3-C4-O5 180°; C2-N3-C6-C7 91°; N3-C6-C7-C8 60°; hydrogen bond O9-H···O5 1.91 Å, 2.08
- 4: H10-N1-C2-N3 -71°; N1-C2-N3-C4 85°; C2-N3-C4-O5 -3°; C2-N3-C6-C7 115°; N3-C6-C7-C8 -51°; hydrogen bond O9-H···N1 1.93 Å, 7.31
- 5: H10-N1-C2-N3 -67°; N1-C2-N3-C4 -107°; C2-N3-C4-O5 -178°; C2-N3-C6-C7 84°; N3-C6-C7-C8 84°; hydrogen bond O9-H···O5 1.91 Å, 9.66

N#C[C@@]1(CO[C@@H]2CC[C@@H]3CCC[C@H]3C2)CCCC[C@@H]1B(O)O

- 1: C2-C3-C4-O5 61°; C3-C4-O5-C6 -157°; C4-O5-C6-C7 -157°; C18-C19-B20-O21 78°; C19-B20-O21-H49 3°; C2 on C3 axial; C4 on C3 equatorial; B20 on C19 axial; O5 on C6 axial; C10 on C9 equatorial; C12 on C13 equatorial, 0.00
- 2: C2-C3-C4-O5 -179°; C3-C4-O5-C6 -162°; C4-O5-C6-C7 -68°; C18-C19-B20-O21 116°; C19-B20-O21-H49 -176°; C2 on C3 axial; C4 on C3 equatorial; B20 on C19 axial; O5 on C6 axial; C10 on C9 equatorial; C12 on C13 equatorial, 3.76